Calculated reaction energies (gas phase, 298.15 K, machine-learned potential, ±0.02 eV)

reaction: type | reaction enthalpy (eV) | ΔG (eV) | log10 K
CCC(C)(C)CF + C (methane) ⇌ CC (ethane) + CCC(C)CF: exchange of groups with methane | 0.210 | 0.152 | -2.6
CCC(C)(C)CF + ClCl (chlorine) ⇌ CC(Cl)C(C)(C)CF + Cl (hydrogen chloride): chlorination of a saturated carbon | -1.330 | -1.290 | 21.8
CCC(C)(C)CF + ClCl (chlorine) ⇌ CCC(C)(CF)CCl + Cl (hydrogen chloride): chlorination of a saturated carbon | -1.255 | -1.223 | 20.7
CCC(C)(C)CF + C (methane) ⇌ CC (ethane) + CC(C)(C)CF: exchange of groups with methane | 0.063 | 0.030 | -0.5